Enthalpies of homolysis, computed (gas phase, 298.15 K, machine-learned potential, ±1.9 kJ/mol)

C=CCC(O)CC:

{"bond": "C-C", "radicals_formed": "vinyl radical, [CH]=C + [CH2]C(O)CC", "enthalpy_of_homolysis_kj_per_mol": 427.7}
{"bond": "C-C", "radicals_formed": "allyl radical, [CH2]C=C + CC[CH]O", "enthalpy_of_homolysis_kj_per_mol": 308.0}
{"bond": "C-O", "radicals_formed": "C=CC[CH]CC + hydroxyl radical, [OH]", "enthalpy_of_homolysis_kj_per_mol": 407.5}
{"bond": "C-C", "radicals_formed": "C=CC[CH]O + ethyl radical, [CH2]C", "enthalpy_of_homolysis_kj_per_mol": 360.7}
{"bond": "C-C", "radicals_formed": "[CH2]C(O)CC=C + methyl radical, [CH3]", "enthalpy_of_homolysis_kj_per_mol": 379.7}
{"bond": "C-H", "radicals_formed": "[CH]=CCC(O)CC + hydrogen atom, [H]", "enthalpy_of_homolysis_kj_per_mol": 465.8}
{"bond": "C-H", "radicals_formed": "C=[C]CC(O)CC + hydrogen atom, [H]", "enthalpy_of_homolysis_kj_per_mol": 451.0}
{"bond": "C-H", "radicals_formed": "C=C[CH]C(O)CC + hydrogen atom, [H]", "enthalpy_of_homolysis_kj_per_mol": 366.4}
{"bond": "C-H", "radicals_formed": "C=CC[C](O)CC + hydrogen atom, [H]", "enthalpy_of_homolysis_kj_per_mol": 394.1}
{"bond": "O-H", "radicals_formed": "C=CCC([O])CC + hydrogen atom, [H]", "enthalpy_of_homolysis_kj_per_mol": 448.4}
{"bond": "C-H", "radicals_formed": "C=CCC(O)[CH]C + hydrogen atom, [H]", "enthalpy_of_homolysis_kj_per_mol": 418.5}
{"bond": "C-H", "radicals_formed": "[CH2]CC(O)CC=C + hydrogen atom, [H]", "enthalpy_of_homolysis_kj_per_mol": 425.0}

C=CCC(O)CC=C:

{"bond": "C-C", "radicals_formed": "vinyl radical, [CH]=C + [CH2]C(O)CC=C", "enthalpy_of_homolysis_kj_per_mol": 424.8}
{"bond": "C-C", "radicals_formed": "allyl radical, [CH2]C=C + C=CC[CH]O", "enthalpy_of_homolysis_kj_per_mol": 302.2}
{"bond": "C-O", "radicals_formed": "C=CC[CH]CC=C + hydroxyl radical, [OH]", "enthalpy_of_homolysis_kj_per_mol": 407.1}
{"bond": "C-H", "radicals_formed": "[CH]=CCC(O)CC=C + hydrogen atom, [H]", "enthalpy_of_homolysis_kj_per_mol": 465.7}
{"bond": "C-H", "radicals_formed": "C=[C]CC(O)CC=C + hydrogen atom, [H]", "enthalpy_of_homolysis_kj_per_mol": 451.0}
{"bond": "C-H", "radicals_formed": "C=C[CH]C(O)CC=C + hydrogen atom, [H]", "enthalpy_of_homolysis_kj_per_mol": 366.4}
{"bond": "C-H", "radicals_formed": "C=CC[C](O)CC=C + hydrogen atom, [H]", "enthalpy_of_homolysis_kj_per_mol": 393.5}
{"bond": "O-H", "radicals_formed": "C=CCC([O])CC=C + hydrogen atom, [H]", "enthalpy_of_homolysis_kj_per_mol": 449.1}

C=CCC(O)CCN:

{"bond": "C-C", "radicals_formed": "vinyl radical, [CH]=C + [CH2]C(O)CCN", "enthalpy_of_homolysis_kj_per_mol": 417.8}
{"bond": "C-C", "radicals_formed": "allyl radical, [CH2]C=C + NCC[CH]O", "enthalpy_of_homolysis_kj_per_mol": 288.4}
{"bond": "C-O", "radicals_formed": "C=CC[CH]CCN + hydroxyl radical, [OH]", "enthalpy_of_homolysis_kj_per_mol": 409.1}
{"bond": "C-C", "radicals_formed": "C=CC[CH]O + [CH2]CN", "enthalpy_of_homolysis_kj_per_mol": 365.0}
{"bond": "C-C", "radicals_formed": "[CH2]C(O)CC=C + [CH2]N", "enthalpy_of_homolysis_kj_per_mol": 349.7}
{"bond": "C-N", "radicals_formed": "[CH2]CC(O)CC=C + amino radical, [NH2]", "enthalpy_of_homolysis_kj_per_mol": 359.6}
{"bond": "C-H", "radicals_formed": "[CH]=CCC(O)CCN + hydrogen atom, [H]", "enthalpy_of_homolysis_kj_per_mol": 461.6}
{"bond": "C-H", "radicals_formed": "C=[C]CC(O)CCN + hydrogen atom, [H]", "enthalpy_of_homolysis_kj_per_mol": 442.8}
{"bond": "C-H", "radicals_formed": "C=C[CH]C(O)CCN + hydrogen atom, [H]", "enthalpy_of_homolysis_kj_per_mol": 359.4}
{"bond": "C-H", "radicals_formed": "C=CC[C](O)CCN + hydrogen atom, [H]", "enthalpy_of_homolysis_kj_per_mol": 379.3}
{"bond": "O-H", "radicals_formed": "C=CCC([O])CCN + hydrogen atom, [H]", "enthalpy_of_homolysis_kj_per_mol": 448.5}
{"bond": "C-H", "radicals_formed": "C=CCC(O)[CH]CN + hydrogen atom, [H]", "enthalpy_of_homolysis_kj_per_mol": 414.9}
{"bond": "C-H", "radicals_formed": "C=CCC(O)C[CH]N + hydrogen atom, [H]", "enthalpy_of_homolysis_kj_per_mol": 383.6}
{"bond": "N-H", "radicals_formed": "C=CCC(O)CC[NH] + hydrogen atom, [H]", "enthalpy_of_homolysis_kj_per_mol": 420.0}

C=CCC(O)CCO:

{"bond": "C-C", "radicals_formed": "vinyl radical, [CH]=C + [CH2]C(O)CCO", "enthalpy_of_homolysis_kj_per_mol": 421.6}
{"bond": "C-C", "radicals_formed": "allyl radical, [CH2]C=C + O[CH]CCO", "enthalpy_of_homolysis_kj_per_mol": 293.5}
{"bond": "C-O", "radicals_formed": "C=CC[CH]CCO + hydroxyl radical, [OH]", "enthalpy_of_homolysis_kj_per_mol": 405.4}
{"bond": "C-C", "radicals_formed": "C=CC[CH]O + [CH2]CO", "enthalpy_of_homolysis_kj_per_mol": 362.7}
{"bond": "C-C", "radicals_formed": "[CH2]C(O)CC=C + [CH2]O", "enthalpy_of_homolysis_kj_per_mol": 365.6}
{"bond": "C-O", "radicals_formed": "[CH2]CC(O)CC=C + hydroxyl radical, [OH]", "enthalpy_of_homolysis_kj_per_mol": 393.4}
{"bond": "C-H", "radicals_formed": "[CH]=CCC(O)CCO + hydrogen atom, [H]", "enthalpy_of_homolysis_kj_per_mol": 461.0}
{"bond": "C-H", "radicals_formed": "C=[C]CC(O)CCO + hydrogen atom, [H]", "enthalpy_of_homolysis_kj_per_mol": 450.1}
{"bond": "C-H", "radicals_formed": "C=C[CH]C(O)CCO + hydrogen atom, [H]", "enthalpy_of_homolysis_kj_per_mol": 363.1}
{"bond": "C-H", "radicals_formed": "C=CC[C](O)CCO + hydrogen atom, [H]", "enthalpy_of_homolysis_kj_per_mol": 389.1}
{"bond": "O-H", "radicals_formed": "C=CCC([O])CCO + hydrogen atom, [H]", "enthalpy_of_homolysis_kj_per_mol": 443.1}
{"bond": "C-H", "radicals_formed": "C=CCC(O)[CH]CO + hydrogen atom, [H]", "enthalpy_of_homolysis_kj_per_mol": 419.7}
{"bond": "C-H", "radicals_formed": "C=CCC(O)C[CH]O + hydrogen atom, [H]", "enthalpy_of_homolysis_kj_per_mol": 382.2}
{"bond": "O-H", "radicals_formed": "C=CCC(O)CC[O] + hydrogen atom, [H]", "enthalpy_of_homolysis_kj_per_mol": 437.4}

C=CCC(O)CCc1ccccc1:

{"bond": "C-C", "radicals_formed": "vinyl radical, [CH]=C + [CH2]C(O)CCc1ccccc1", "enthalpy_of_homolysis_kj_per_mol": 428.1}
{"bond": "C-C", "radicals_formed": "allyl radical, [CH2]C=C + O[CH]CCc1ccccc1", "enthalpy_of_homolysis_kj_per_mol": 307.6}
{"bond": "C-O", "radicals_formed": "C=CC[CH]CCc1ccccc1 + hydroxyl radical, [OH]", "enthalpy_of_homolysis_kj_per_mol": 410.7}
{"bond": "C-C", "radicals_formed": "C=CC[CH]O + [CH2]Cc1ccccc1", "enthalpy_of_homolysis_kj_per_mol": 368.3}
{"bond": "C-C", "radicals_formed": "[CH2]C(O)CC=C + benzyl radical, [CH2]c1ccccc1", "enthalpy_of_homolysis_kj_per_mol": 332.0}
{"bond": "C-C", "radicals_formed": "[CH2]CC(O)CC=C + phenyl radical, [c]1ccccc1", "enthalpy_of_homolysis_kj_per_mol": 433.7}
{"bond": "C-H", "radicals_formed": "[CH]=CCC(O)CCc1ccccc1 + hydrogen atom, [H]", "enthalpy_of_homolysis_kj_per_mol": 466.9}
{"bond": "C-H", "radicals_formed": "C=[C]CC(O)CCc1ccccc1 + hydrogen atom, [H]", "enthalpy_of_homolysis_kj_per_mol": 451.5}
{"bond": "C-H", "radicals_formed": "C=C[CH]C(O)CCc1ccccc1 + hydrogen atom, [H]", "enthalpy_of_homolysis_kj_per_mol": 364.4}
{"bond": "C-H", "radicals_formed": "C=CC[C](O)CCc1ccccc1 + hydrogen atom, [H]", "enthalpy_of_homolysis_kj_per_mol": 395.0}
{"bond": "O-H", "radicals_formed": "C=CCC([O])CCc1ccccc1 + hydrogen atom, [H]", "enthalpy_of_homolysis_kj_per_mol": 448.6}
{"bond": "C-H", "radicals_formed": "C=CCC(O)[CH]Cc1ccccc1 + hydrogen atom, [H]", "enthalpy_of_homolysis_kj_per_mol": 423.0}
{"bond": "C-H", "radicals_formed": "C=CCC(O)C[CH]c1ccccc1 + hydrogen atom, [H]", "enthalpy_of_homolysis_kj_per_mol": 376.9}
{"bond": "C-H", "radicals_formed": "C=CCC(O)CCc1[c]cccc1 + hydrogen atom, [H]", "enthalpy_of_homolysis_kj_per_mol": 473.3}
{"bond": "C-H", "radicals_formed": "C=CCC(O)CCc1c[c]ccc1 + hydrogen atom, [H]", "enthalpy_of_homolysis_kj_per_mol": 470.0}
{"bond": "C-H", "radicals_formed": "C=CCC(O)CCc1cc[c]cc1 + hydrogen atom, [H]", "enthalpy_of_homolysis_kj_per_mol": 471.9}

C=CCC(O)CNC(C)=O:

{"bond": "C-C", "radicals_formed": "vinyl radical, [CH]=C + [CH2]C(O)CNC(C)=O", "enthalpy_of_homolysis_kj_per_mol": 427.7}
{"bond": "C-C", "radicals_formed": "allyl radical, [CH2]C=C + CC(=O)NC[CH]O", "enthalpy_of_homolysis_kj_per_mol": 295.4}
{"bond": "C-O", "radicals_formed": "C=CC[CH]CNC(C)=O + hydroxyl radical, [OH]", "enthalpy_of_homolysis_kj_per_mol": 413.1}
{"bond": "C-C", "radicals_formed": "C=CC[CH]O + [CH2]NC(C)=O", "enthalpy_of_homolysis_kj_per_mol": 344.8}
{"bond": "C-N", "radicals_formed": "[CH2]C(O)CC=C + CC([NH])=O", "enthalpy_of_homolysis_kj_per_mol": 412.5}
{"bond": "C-N", "radicals_formed": "C=CCC(O)C[NH] + acetyl radical, C[C]=O", "enthalpy_of_homolysis_kj_per_mol": 407.0}
{"bond": "C-C", "radicals_formed": "C=CCC(O)CN[C]=O + methyl radical, [CH3]", "enthalpy_of_homolysis_kj_per_mol": 371.7}
{"bond": "C-H", "radicals_formed": "[CH]=CCC(O)CNC(C)=O + hydrogen atom, [H]", "enthalpy_of_homolysis_kj_per_mol": 467.3}
{"bond": "C-H", "radicals_formed": "C=[C]CC(O)CNC(C)=O + hydrogen atom, [H]", "enthalpy_of_homolysis_kj_per_mol": 449.5}
{"bond": "C-H", "radicals_formed": "C=C[CH]C(O)CNC(C)=O + hydrogen atom, [H]", "enthalpy_of_homolysis_kj_per_mol": 363.9}
{"bond": "C-H", "radicals_formed": "C=CC[C](O)CNC(C)=O + hydrogen atom, [H]", "enthalpy_of_homolysis_kj_per_mol": 386.4}
{"bond": "O-H", "radicals_formed": "C=CCC([O])CNC(C)=O + hydrogen atom, [H]", "enthalpy_of_homolysis_kj_per_mol": 450.4}
{"bond": "C-H", "radicals_formed": "C=CCC(O)[CH]NC(C)=O + hydrogen atom, [H]", "enthalpy_of_homolysis_kj_per_mol": 393.2}
{"bond": "N-H", "radicals_formed": "C=CCC(O)C[N]C(C)=O + hydrogen atom, [H]", "enthalpy_of_homolysis_kj_per_mol": 450.8}
{"bond": "C-H", "radicals_formed": "[CH2]C(=O)NCC(O)CC=C + hydrogen atom, [H]", "enthalpy_of_homolysis_kj_per_mol": 412.4}

C=CCC(O)COC:

{"bond": "C-C", "radicals_formed": "vinyl radical, [CH]=C + [CH2]C(O)COC", "enthalpy_of_homolysis_kj_per_mol": 423.9}
{"bond": "C-C", "radicals_formed": "allyl radical, [CH2]C=C + COC[CH]O", "enthalpy_of_homolysis_kj_per_mol": 302.7}
{"bond": "C-O", "radicals_formed": "C=CC[CH]COC + hydroxyl radical, [OH]", "enthalpy_of_homolysis_kj_per_mol": 410.4}
{"bond": "C-C", "radicals_formed": "C=CC[CH]O + [CH2]OC", "enthalpy_of_homolysis_kj_per_mol": 351.8}
{"bond": "C-O", "radicals_formed": "[CH2]C(O)CC=C + methoxy radical, C[O]", "enthalpy_of_homolysis_kj_per_mol": 364.5}
{"bond": "C-O", "radicals_formed": "C=CCC(O)C[O] + methyl radical, [CH3]", "enthalpy_of_homolysis_kj_per_mol": 350.8}
{"bond": "C-H", "radicals_formed": "[CH]=CCC(O)COC + hydrogen atom, [H]", "enthalpy_of_homolysis_kj_per_mol": 464.7}
{"bond": "C-H", "radicals_formed": "C=[C]CC(O)COC + hydrogen atom, [H]", "enthalpy_of_homolysis_kj_per_mol": 451.2}
{"bond": "C-H", "radicals_formed": "C=C[CH]C(O)COC + hydrogen atom, [H]", "enthalpy_of_homolysis_kj_per_mol": 362.0}
{"bond": "C-H", "radicals_formed": "C=CC[C](O)COC + hydrogen atom, [H]", "enthalpy_of_homolysis_kj_per_mol": 395.3}
{"bond": "O-H", "radicals_formed": "C=CCC([O])COC + hydrogen atom, [H]", "enthalpy_of_homolysis_kj_per_mol": 450.4}
{"bond": "C-H", "radicals_formed": "C=CCC(O)[CH]OC + hydrogen atom, [H]", "enthalpy_of_homolysis_kj_per_mol": 403.1}
{"bond": "C-H", "radicals_formed": "[CH2]OCC(O)CC=C + hydrogen atom, [H]", "enthalpy_of_homolysis_kj_per_mol": 404.5}

C=CCC(O)COC(C)=O:

{"bond": "C-C", "radicals_formed": "vinyl radical, [CH]=C + [CH2]C(O)COC(C)=O", "enthalpy_of_homolysis_kj_per_mol": 425.3}
{"bond": "C-C", "radicals_formed": "allyl radical, [CH2]C=C + CC(=O)OC[CH]O", "enthalpy_of_homolysis_kj_per_mol": 286.8}
{"bond": "C-O", "radicals_formed": "C=CC[CH]COC(C)=O + hydroxyl radical, [OH]", "enthalpy_of_homolysis_kj_per_mol": 407.0}
{"bond": "C-C", "radicals_formed": "C=CC[CH]O + [CH2]OC(C)=O", "enthalpy_of_homolysis_kj_per_mol": 361.1}
{"bond": "C-O", "radicals_formed": "[CH2]C(O)CC=C + CC([O])=O", "enthalpy_of_homolysis_kj_per_mol": 375.4}
{"bond": "C-O", "radicals_formed": "C=CCC(O)C[O] + acetyl radical, C[C]=O", "enthalpy_of_homolysis_kj_per_mol": 416.0}
{"bond": "C-C", "radicals_formed": "C=CCC(O)CO[C]=O + methyl radical, [CH3]", "enthalpy_of_homolysis_kj_per_mol": 397.0}
{"bond": "C-H", "radicals_formed": "[CH]=CCC(O)COC(C)=O + hydrogen atom, [H]", "enthalpy_of_homolysis_kj_per_mol": 464.2}
{"bond": "C-H", "radicals_formed": "C=[C]CC(O)COC(C)=O + hydrogen atom, [H]", "enthalpy_of_homolysis_kj_per_mol": 451.4}
{"bond": "C-H", "radicals_formed": "C=C[CH]C(O)COC(C)=O + hydrogen atom, [H]", "enthalpy_of_homolysis_kj_per_mol": 363.1}
{"bond": "C-H", "radicals_formed": "C=CC[C](O)COC(C)=O + hydrogen atom, [H]", "enthalpy_of_homolysis_kj_per_mol": 383.2}
{"bond": "O-H", "radicals_formed": "C=CCC([O])COC(C)=O + hydrogen atom, [H]", "enthalpy_of_homolysis_kj_per_mol": 450.8}
{"bond": "C-H", "radicals_formed": "C=CCC(O)[CH]OC(C)=O + hydrogen atom, [H]", "enthalpy_of_homolysis_kj_per_mol": 418.1}
{"bond": "C-H", "radicals_formed": "[CH2]C(=O)OCC(O)CC=C + hydrogen atom, [H]", "enthalpy_of_homolysis_kj_per_mol": 412.4}